**Conformers (computed, gas phase, atoms numbered as in the SMILES, hydrogens last, from a machine-learned potential, ±0.1 kcal/mol)**

Cc1ccc(/C=N/c2ccccc2S(N)(=O)=O)cc1:

conformer	shape	ΔE (kcal/mol)
1	C4-C5-C6-N7 1°; C6-N7-C8-C9 52°; C12-C13-S14-N15 126°; C13-S14-N15-H30 -71°; hydrogen bond N15-H···N7 2.24 Å	0.00
2	C4-C5-C6-N7 -173°; C6-N7-C8-C9 52°; C12-C13-S14-N15 121°; C13-S14-N15-H30 -147°	2.07
3	C4-C5-C6-N7 -174°; C6-N7-C8-C9 44°; C12-C13-S14-N15 -128°; C13-S14-N15-H30 -96°	2.88
4	C4-C5-C6-N7 177°; C6-N7-C8-C9 107°; C12-C13-S14-N15 6°; C13-S14-N15-H30 113°	5.55

C=C/C=C(/O)CC(C)=O:

conformer	shape	ΔE (kcal/mol)
1	C1-C2-C3-C4 -179°; C3-C4-O5-H14 -160°; C3-C4-C6-C7 123°; C4-C6-C7-C8 -116°; hydrogen bond O5-H···O9 1.96 Å	0.00
2	C1-C2-C3-C4 -180°; C3-C4-O5-H14 -159°; C3-C4-C6-C7 130°; C4-C6-C7-C8 -133°; hydrogen bond O5-H···O9 1.87 Å	0.01
3	C1-C2-C3-C4 179°; C3-C4-O5-H14 -1°; C3-C4-C6-C7 80°; C4-C6-C7-C8 63°	1.52
4	C1-C2-C3-C4 178°; C3-C4-O5-H14 -2°; C3-C4-C6-C7 -113°; C4-C6-C7-C8 40°	1.75
5	C1-C2-C3-C4 42°; C3-C4-O5-H14 -162°; C3-C4-C6-C7 134°; C4-C6-C7-C8 -134°; hydrogen bond O5-H···O9 1.84 Å	2.75

C=C/C=C(\O)CC(C)=O:

conformer	shape	ΔE (kcal/mol)
1	C1-C2-C3-C4 179°; C3-C4-O5-H14 159°; C3-C4-C6-C7 -129°; C4-C6-C7-C8 131°; hydrogen bond O5-H···O9 1.89 Å	0.00
2	C1-C2-C3-C4 -180°; C3-C4-O5-H14 -2°; C3-C4-C6-C7 -117°; C4-C6-C7-C8 41°	2.83
3	C1-C2-C3-C4 179°; C3-C4-O5-H14 -1°; C3-C4-C6-C7 98°; C4-C6-C7-C8 71°	3.24
4	C1-C2-C3-C4 40°; C3-C4-O5-H14 6°; C3-C4-C6-C7 120°; C4-C6-C7-C8 -39°	3.58
5	C1-C2-C3-C4 40°; C3-C4-O5-H14 3°; C3-C4-C6-C7 -116°; C4-C6-C7-C8 40°	3.59